Relaxed molecules: calculated positions (bohr); atoms in no particular order

24
C7H12O5
H -2.278 -5.489 4.220
C -2.010 -3.814 0.497
C 0.584 0.387 -4.399
H 0.233 5.417 0.965
C 1.444 2.693 -2.968
C -0.057 -2.538 -1.136
O 2.194 -2.818 -0.899
H 1.499 7.387 -1.452
O -0.627 4.336 -2.691
H 2.182 2.129 -1.121
H 2.976 3.614 -4.022
H -0.493 0.934 -6.057
O 0.905 -2.672 6.724
H 0.751 -5.646 2.885
O -0.453 0.022 3.755
H 2.196 -0.771 -4.934
C -0.130 6.239 -0.896
H -3.644 -2.577 0.654
C -0.161 -2.115 4.481
H 1.345 -1.080 7.496
H -2.612 -5.532 -0.470
H -1.794 7.437 -0.800
C -0.920 -4.458 3.066
O -1.135 -1.081 -2.894

Bonds of each atom but hydrogen, with their lengths:
C2: C6 2.848, H18 2.055, H21 2.061, C23 2.864
C3: C5 2.847, H12 2.051, H16 2.056, O24 2.716
C5: C3 2.847, O9 2.658, H10 2.067, H11 2.075
C6: C2 2.848, O7 2.281, O24 2.525
O7: C6 2.281
O9: C5 2.658, C17 2.663
O13: C19 2.545, H20 1.823
O15: C19 2.276
C17: H4 2.067, H8 2.069, O9 2.663, H22 2.053
C19: O13 2.545, O15 2.276, C23 2.840
C23: H1 2.059, C2 2.864, H14 2.058, C19 2.840
O24: C3 2.716, C6 2.525

Double bonds: C6=O7, O15=C19

SMILES: COCCOC(=O)CCC(=O)O

Atoms in the order of the SMILES: C17, O9, C5, C3, O24, C6, O7, C2, C23, C19, O15, O13


22
C8H11NO2
C -0.064 -0.256 -0.906
O 1.942 1.414 -0.375
C -1.738 3.672 -5.955
C -0.595 -2.052 1.282
C -2.322 1.476 -1.465
H 1.003 -3.336 1.466
H 4.382 -0.649 1.934
C -2.032 2.741 -3.897
H 0.484 -0.759 -4.459
O 0.473 -1.814 -2.972
H -2.484 2.880 0.032
H 5.711 1.747 0.012
H 4.740 -1.154 -1.371
N -1.509 -3.857 7.517
H -4.042 0.339 -1.486
C -1.301 -2.425 5.879
C 4.314 0.247 0.076
H -2.229 -3.205 0.802
H -1.501 4.540 -7.749
C -1.033 -0.658 3.771
H 0.540 0.609 4.169
H -2.738 0.494 3.691

Bonds of each atom but hydrogen, with their lengths:
C1: O2 2.664, C4 2.880, C5 2.900, O10 2.643
O2: C1 2.664, C17 2.682
C3: C8 2.278, H19 2.007
C4: C1 2.880, H6 2.058, H18 2.057, C20 2.886
C5: C1 2.900, C8 2.757, H11 2.059, H15 2.062
C8: C3 2.278, C5 2.757
O10: C1 2.643, H9 1.823
N14: C16 2.186
C16: N14 2.186, C20 2.764
C17: O2 2.682, H7 2.064, H12 2.051, H13 2.059
C20: C4 2.886, C16 2.764, H21 2.059, H22 2.059

Triple bonds: C3#C8, N14#C16

SMILES: C#CC[C@](O)(CCC#N)OC

Atoms in the order of the SMILES: C3, C8, C5, C1, O10, C4, C20, C16, N14, O2, C17